Molecules in contact (calculated, gas phase, best geometry found, against the relaxed molecules far apart, from a machine-learned potential, ±0.4 kJ/mol)

pair: interaction energy (kJ/mol); closest contact
C1CO1 with CCCC: -10.1; H···H 2.44 Å
O[C@@H](CS)CCl with C1CO1: -24.4; H···O 1.86 Å
CP(C)CC=S with Br: -25.2; S···H 2.26 Å
ON1C=CCC1 with c1cnc[nH]1: -30.8; N···H 2.01 Å